## Computed bond strengths (isolated molecules, 298.15 K, ±0.5 kcal/mol)

### CC#CC=C=COc1ccccc1

bond	radicals formed	bond dissociation enthalpy (kcal/mol)
C-O	[CH]=C=CC#CC + phenoxy radical ([O]c1ccccc1)	48.7
C-O	CC#CC=C=C[O] + phenyl radical ([c]1ccccc1)	79.7
C-H	CC#C[C]=C=COc1ccccc1 + hydrogen atom ([H])	80.1
C-H	[CH2]C#CC=C=COc1ccccc1 + hydrogen atom ([H])	87.9
C-H	CC#CC=C=[C]Oc1ccccc1 + hydrogen atom ([H])	89.3
C-C	[C]#CC + [CH]=C=COc1ccccc1	112.6
C-H	CC#CC=C=COc1c[c]ccc1 + hydrogen atom ([H])	112.6
C-H	CC#CC=C=COc1cc[c]cc1 + hydrogen atom ([H])	113.4
C-H	CC#CC=C=COc1[c]cccc1 + hydrogen atom ([H])	114.7
C-C	methyl radical ([CH3]) + [C]#CC=C=COc1ccccc1	123.7

### N=CCCc1ccccc1

bond	radicals formed	bond dissociation enthalpy (kcal/mol)
C-C	[CH2]C=N + benzyl radical ([CH2]c1ccccc1)	67.4
C-H	N=CC[CH]c1ccccc1 + hydrogen atom ([H])	88.2
C-H	N=C[CH]Cc1ccccc1 + hydrogen atom ([H])	88.9
C-C	[CH]=N + [CH2]Cc1ccccc1	89.8
N-H	[N]=CCCc1ccccc1 + hydrogen atom ([H])	90.1
C-H	N=[C]CCc1ccccc1 + hydrogen atom ([H])	96.3
C-C	[CH2]CC=N + phenyl radical ([c]1ccccc1)	103.4
C-H	N=CCCc1c[c]ccc1 + hydrogen atom ([H])	112.4
C-H	N=CCCc1[c]cccc1 + hydrogen atom ([H])	112.5
C-H	N=CCCc1cc[c]cc1 + hydrogen atom ([H])	112.9